# Conformers (calculated, gas phase, atoms numbered as in the SMILES, hydrogens last, ±0.004 eV)

## C=C(C)/C=C\C=C\c1ccc(C)cc1

conformer: shape, energy above the lowest (eV)
1: C1-C2-C4-C5 179°; C4-C5-C6-C7 -180°; C6-C7-C8-C9 178°, 0.000
2: C1-C2-C4-C5 179°; C4-C5-C6-C7 -179°; C6-C7-C8-C9 11°, 0.000
3: C1-C2-C4-C5 46°; C4-C5-C6-C7 -176°; C6-C7-C8-C9 -176°, 0.019
4: C1-C2-C4-C5 -171°; C4-C5-C6-C7 50°; C6-C7-C8-C9 13°, 0.197
5: C1-C2-C4-C5 -55°; C4-C5-C6-C7 -38°; C6-C7-C8-C9 175°, 0.254

## COCOC(=O)[C@@H](N)CN

1: C1-O2-C3-O4 71°; O2-C3-O4-C5 -178°; C3-O4-C5-O6 -2°; O4-C5-C7-N8 163°; C5-C7-N8-H17 41°, 0.000
2: C1-O2-C3-O4 -71°; O2-C3-O4-C5 -176°; C3-O4-C5-O6 -2°; O4-C5-C7-N8 162°; C5-C7-N8-H17 -73°, 0.006
3: C1-O2-C3-O4 -69°; O2-C3-O4-C5 -85°; C3-O4-C5-O6 -6°; O4-C5-C7-N8 154°; C5-C7-N8-H17 38°, 0.024
4: C1-O2-C3-O4 72°; O2-C3-O4-C5 -162°; C3-O4-C5-O6 -6°; O4-C5-C7-N8 135°; C5-C7-N8-H17 -70°, 0.048
5: C1-O2-C3-O4 64°; O2-C3-O4-C5 80°; C3-O4-C5-O6 9°; O4-C5-C7-N8 48°; C5-C7-N8-H17 172°, 0.051

## O=Cc1cc(Cl)nnc1S

1: O1-C2-C3-C4 -179°; N8-C9-S10-H13 0°, 0.000
2: O1-C2-C3-C4 -179°; N8-C9-S10-H13 180°, 0.031
3: O1-C2-C3-C4 -1°; N8-C9-S10-H13 0°, 0.032

## N=C(CF)Cc1ccncc1

1: N1-C2-C3-F4 -1°; N1-C2-C5-C6 106°; C2-C5-C6-C7 118°, 0.000
2: N1-C2-C3-F4 0°; N1-C2-C5-C6 110°; C2-C5-C6-C7 113°, 0.002
3: N1-C2-C3-F4 -147°; N1-C2-C5-C6 -1°; C2-C5-C6-C7 93°, 0.037
4: N1-C2-C3-F4 141°; N1-C2-C5-C6 116°; C2-C5-C6-C7 -76°, 0.057

## C=CC[C@@H](C=O)/C=C\C(C)=O

1: C1-C2-C3-C4 119°; C2-C3-C4-C5 175°; C3-C4-C5-O6 1°; C3-C4-C7-C8 154°; C7-C8-C9-C10 -165°, 0.000
2: C1-C2-C3-C4 -117°; C2-C3-C4-C5 -67°; C3-C4-C5-O6 123°; C3-C4-C7-C8 85°; C7-C8-C9-C10 168°, 0.026
3: C1-C2-C3-C4 116°; C2-C3-C4-C5 -66°; C3-C4-C5-O6 129°; C3-C4-C7-C8 83°; C7-C8-C9-C10 170°, 0.027
4: C1-C2-C3-C4 120°; C2-C3-C4-C5 170°; C3-C4-C5-O6 117°; C3-C4-C7-C8 99°; C7-C8-C9-C10 174°, 0.028

## NC(=O)[C@@H]1CCC[C@@H](O)O1

1: H11-N1-C2-O3 -179°; N1-C2-C4-C5 119°; C7-C8-O9-H21 -177°; C2 on C4 equatorial; O9 on C8 axial, 0.000
2: H11-N1-C2-O3 -178°; N1-C2-C4-C5 126°; C7-C8-O9-H21 34°; C2 on C4 equatorial; O9 on C8 axial, 0.098
3: H11-N1-C2-O3 -179°; N1-C2-C4-C5 120°; C7-C8-O9-H21 -176°, 0.168
4: H11-N1-C2-O3 -176°; N1-C2-C4-C5 133°; C7-C8-O9-H21 54°, 0.272